**Conformers (calculated, gas phase, atoms numbered as in the SMILES, hydrogens last, ±0.1 kcal/mol)**

**O=C[C@H](/C=C/CCO)c1ccco1**

| conformer | shape | energy above the lowest (kcal/mol) |
| --- | --- | --- |
| 1 | O1-C2-C3-C4 -94°; C2-C3-C4-C5 -129°; C4-C5-C6-C7 -111°; C5-C6-C7-O8 64°; C6-C7-O8-H22 -53° | 0.00 |
| 2 | O1-C2-C3-C4 -107°; C2-C3-C4-C5 -101°; C4-C5-C6-C7 107°; C5-C6-C7-O8 -62°; C6-C7-O8-H22 54° | 0.02 |
| 3 | O1-C2-C3-C4 -100°; C2-C3-C4-C5 -119°; C4-C5-C6-C7 108°; C5-C6-C7-O8 -64°; C6-C7-O8-H22 52° | 0.06 |
| 4 | O1-C2-C3-C4 -107°; C2-C3-C4-C5 13°; C4-C5-C6-C7 -108°; C5-C6-C7-O8 65°; C6-C7-O8-H22 -56° | 0.12 |
| 5 | O1-C2-C3-C4 -116°; C2-C3-C4-C5 107°; C4-C5-C6-C7 -115°; C5-C6-C7-O8 -176°; C6-C7-O8-H22 -178° | 1.24 |

**O=C[C@H](/C=C\CCO)c1ccco1**

| conformer | shape | energy above the lowest (kcal/mol) |
| --- | --- | --- |
| 1 | O1-C2-C3-C4 -105°; C2-C3-C4-C5 73°; C4-C5-C6-C7 -107°; C5-C6-C7-O8 177°; C6-C7-O8-H22 -71° | 0.00 |
| 2 | O1-C2-C3-C4 4°; C2-C3-C4-C5 142°; C4-C5-C6-C7 119°; C5-C6-C7-O8 -58°; C6-C7-O8-H22 -30° | 0.22 |
| 3 | O1-C2-C3-C4 -107°; C2-C3-C4-C5 102°; C4-C5-C6-C7 -90°; C5-C6-C7-O8 -175°; C6-C7-O8-H22 -171° | 0.90 |
| 4 | O1-C2-C3-C4 126°; C2-C3-C4-C5 112°; C4-C5-C6-C7 -93°; C5-C6-C7-O8 69°; C6-C7-O8-H22 -180° | 0.92 |
| 5 | O1-C2-C3-C4 -113°; C2-C3-C4-C5 81°; C4-C5-C6-C7 100°; C5-C6-C7-O8 174°; C6-C7-O8-H22 60° | 1.06 |

**O=C[C@H](/C=C/CCl)CF**

| conformer | shape | energy above the lowest (kcal/mol) |
| --- | --- | --- |
| 1 | O1-C2-C3-C4 122°; C2-C3-C4-C5 -22°; C4-C5-C6-Cl7 -117°; C2-C3-C8-F9 -175° | 0.00 |
| 2 | O1-C2-C3-C4 8°; C2-C3-C4-C5 134°; C4-C5-C6-Cl7 -117°; C2-C3-C8-F9 -57° | 0.14 |
| 3 | O1-C2-C3-C4 122°; C2-C3-C4-C5 115°; C4-C5-C6-Cl7 3°; C2-C3-C8-F9 -173° | 0.16 |
| 4 | O1-C2-C3-C4 122°; C2-C3-C4-C5 -22°; C4-C5-C6-Cl7 118°; C2-C3-C8-F9 -174° | 0.28 |
| 5 | O1-C2-C3-C4 -8°; C2-C3-C4-C5 -128°; C4-C5-C6-Cl7 119°; C2-C3-C8-F9 -59° | 1.08 |

**O=C[C@H](/C=C/CCl)c1ccccc1**

| conformer | shape | energy above the lowest (kcal/mol) |
| --- | --- | --- |
| 1 | O1-C2-C3-C4 0°; C2-C3-C4-C5 -135°; C4-C5-C6-Cl7 117°; C2-C3-C8-C9 52° | 0.00 |
| 2 | O1-C2-C3-C4 -1°; C2-C3-C4-C5 -138°; C4-C5-C6-Cl7 -119°; C2-C3-C8-C9 -124° | 0.14 |
| 3 | O1-C2-C3-C4 6°; C2-C3-C4-C5 121°; C4-C5-C6-Cl7 -120°; C2-C3-C8-C9 -132° | 0.41 |
| 4 | O1-C2-C3-C4 11°; C2-C3-C4-C5 127°; C4-C5-C6-Cl7 121°; C2-C3-C8-C9 -126° | 0.63 |
| 5 | O1-C2-C3-C4 5°; C2-C3-C4-C5 -134°; C4-C5-C6-Cl7 3°; C2-C3-C8-C9 -130° | 1.03 |

**O=C[C@H](/C=C\CCl)c1ccccc1**

| conformer | shape | energy above the lowest (kcal/mol) |
| --- | --- | --- |
| 1 | O1-C2-C3-C4 8°; C2-C3-C4-C5 167°; C4-C5-C6-Cl7 -90°; C2-C3-C8-C9 -99° | 0.00 |
| 2 | O1-C2-C3-C4 6°; C2-C3-C4-C5 166°; C4-C5-C6-Cl7 -97°; C2-C3-C8-C9 -103° | 0.03 |
| 3 | O1-C2-C3-C4 4°; C2-C3-C4-C5 125°; C4-C5-C6-Cl7 92°; C2-C3-C8-C9 -135° | 0.26 |
| 4 | O1-C2-C3-C4 4°; C2-C3-C4-C5 123°; C4-C5-C6-Cl7 94°; C2-C3-C8-C9 46° | 0.27 |
| 5 | O1-C2-C3-C4 -20°; C2-C3-C4-C5 74°; C4-C5-C6-Cl7 116°; C2-C3-C8-C9 -121° | 0.61 |

**O=C[C@H](/C=C/CCl)c1ccco1**

| conformer | shape | energy above the lowest (kcal/mol) |
| --- | --- | --- |
| 1 | O1-C2-C3-C4 -3°; C2-C3-C4-C5 118°; C4-C5-C6-Cl7 -119°; C2-C3-C8-C9 -117° | 0.00 |
| 2 | O1-C2-C3-C4 -5°; C2-C3-C4-C5 129°; C4-C5-C6-Cl7 -115°; C2-C3-C8-C9 123° | 0.16 |
| 3 | O1-C2-C3-C4 -6°; C2-C3-C4-C5 -143°; C4-C5-C6-Cl7 -121°; C2-C3-C8-C9 71° | 0.30 |
| 4 | O1-C2-C3-C4 -88°; C2-C3-C4-C5 -122°; C4-C5-C6-Cl7 118°; C2-C3-C8-C9 -126° | 0.34 |
| 5 | O1-C2-C3-C4 -95°; C2-C3-C4-C5 -121°; C4-C5-C6-Cl7 -118°; C2-C3-C8-C9 -125° | 0.34 |